Isomers of C4H6F2O2 (calculated, isolated molecules, 298.15 K, ±0.4 kcal/mol)

isomer,ΔH relative to the lowest isomer listed (kcal/mol)
FC(F)[C@H]1COCO1,0.0
FC(F)C1COOC1,47.9